Calculated reaction thermochemistry (gas phase, 298.15 K, ±1.5 to 3 kJ/mol)

reaction: type | heat of reaction (kJ/mol) | Gibbs energy of reaction (kJ/mol) | log10 K
O=[N+]([O-])c1ccccc1CC=CS + water, O → SC=CCc1ccccc1 + nitric acid, O[N+](=O)[O-]: reverse of the nitration of the aromatic ring with nitric acid | 118.1 | 109.9 | -19.3
OC(CS)Oc1ccccc1 → SC=COc1ccccc1 + water, O: reverse of the addition of water to the C=C bond | 71.5 | 22.2 | -3.9
SCCS → SC=CS + hydrogen, [H][H]: reverse of the hydrogenation of the C=C bond | 114.3 | 74.6 | -13.1
SC(Cl)Cc1ccco1 → SC=Cc1ccco1 + hydrogen chloride, Cl: reverse of the addition of hydrogen chloride to the C=C bond | 37.8 | -6.2 | 1.1